Geometry and vibrations (computed, isolated molecules, Å, at the energy minimum):

O=[N+]([O-])c1ccc(CO/C=C\[SiH3])cc1, C9H11NO3Si:

25
O=[N+]([O-])c1ccc(CO/C=C\[SiH3])cc1 C9H11NO3Si
H -1.200 -2.352 -4.174
C -0.498 -2.245 -0.824
C 1.455 1.406 2.276
C -0.357 1.915 0.742
O -0.987 3.977 2.379
H -1.195 2.543 0.485
O 0.514 -1.561 -1.429
H -3.442 -1.928 -3.435
C -1.661 -2.435 -1.449
N -0.023 3.315 2.734
H -1.737 -0.266 -3.127
H 2.646 -0.295 1.768
H -0.268 -2.623 0.168
C 0.019 0.839 -0.051
H 1.876 -1.944 0.074
H -2.393 -3.030 -0.920
O 0.637 3.528 3.740
Si -2.016 -1.717 -3.121
H 1.989 1.647 3.181
C 1.811 0.329 1.478
H 2.360 -0.817 -1.196
C 1.534 -1.116 -0.553
C 0.371 2.180 1.890
H -0.534 0.611 -0.951
C 1.102 0.041 0.312

Harmonic vibrations (cm^-1): 22, 27, 52, 62, 84, 108, 117, 185, 261, 274, 323, 330, 362, 416, 456, 484, 528, 584, 636, 654, 677, 689, 695, 748, 750, 794, 807, 852, 864, 873, 947, 953, 963, 969, 978, 991, 1004, 1034, 1057, 1121, 1133, 1144, 1197, 1219, 1236, 1310, 1330, 1343, 1383, 1388, 1402, 1450, 1497, 1535, 1586, 1651, 1655, 1661, 2241, 2253, 2259, 3027, 3103, 3136, 3180, 3190, 3204, 3235, 3235
Zero-point energy: 484.0 kJ/mol
Entropy at 298.15 K (vibrations below 60 cm^-1 counted as 60): 501.1 J/(mol K)
Rotational constants (GHz): 1.326, 0.260, 0.228

CC(C)c1cccc(/C=C/CCl)c1, C12H15Cl:

28
CC(C)c1cccc(/C=C/CCl)c1 C12H15Cl
H -0.055 -1.391 2.806
H 0.070 0.102 -3.092
H 2.014 1.016 -3.167
C -0.316 -0.052 -2.094
H 4.329 1.539 -1.197
C 3.919 1.508 -2.201
H -2.241 -0.671 -2.789
H -2.590 1.327 2.118
C 0.498 0.181 -0.979
H -3.147 -1.054 -0.523
Cl 4.965 0.396 -3.156
C -0.030 -0.046 0.292
C -1.892 -0.715 1.869
C -1.981 0.596 2.648
H -0.989 1.026 2.792
H -2.420 0.427 3.632
C -1.341 -0.488 0.480
H -1.521 -1.940 3.614
H -2.905 -1.108 1.751
C -1.072 -1.748 2.640
C -1.618 -0.491 -1.924
H -1.012 -2.689 2.095
C 2.512 1.036 -2.205
H 4.028 2.480 -2.672
H 0.604 0.129 1.153
C 1.884 0.650 -1.089
C -2.129 -0.707 -0.645
H 2.436 0.688 -0.155

Harmonic vibrations (cm^-1): 16, 34, 63, 86, 114, 132, 189, 234, 255, 270, 300, 305, 325, 358, 440, 467, 477, 560, 611, 630, 708, 718, 755, 804, 844, 879, 913, 920, 924, 933, 959, 974, 988, 996, 1015, 1090, 1107, 1110, 1141, 1171, 1184, 1192, 1213, 1261, 1280, 1314, 1326, 1343, 1352, 1352, 1386, 1402, 1421, 1468, 1493, 1493, 1497, 1509, 1513, 1531, 1634, 1650, 1704, 3031, 3034, 3036, 3089, 3105, 3110, 3116, 3118, 3137, 3151, 3161, 3173, 3177, 3189, 3203
Zero-point energy: 623.0 kJ/mol
Entropy at 298.15 K (vibrations below 60 cm^-1 counted as 60): 488.7 J/(mol K)
Rotational constants (GHz): 1.498, 0.250, 0.230

C#C[C@@H]1CCC[C@@](F)(CNc2ccccc2OCC)[C@H]1/C=N\O, C18H23FN2O2:

46
C#C[C@@H]1CCC[C@@](F)(CNc2ccccc2OCC)[C@H]1/C=N\O C18H23FN2O2
H 0.721 0.939 1.886
F -1.568 -0.250 1.437
N 0.067 0.758 -0.547
H -2.672 4.404 -0.099
H 1.567 -2.308 3.623
H 1.004 -1.090 -0.422
O -0.691 3.155 -1.268
C -0.059 2.443 -2.246
H 2.497 -0.665 1.217
C 0.832 -4.380 2.111
C 1.930 -2.226 2.596
C -1.374 -3.069 0.793
H -2.179 6.032 -0.583
C 0.029 -0.647 -0.218
C 0.654 -0.104 2.187
H 2.677 -0.231 2.901
C -0.303 -0.829 1.256
C 2.030 -0.759 2.201
N -2.588 -3.371 1.043
C -1.822 5.024 -0.378
C 0.856 2.082 -4.444
H -0.821 -2.306 2.683
H 0.217 -0.142 3.187
C 1.215 0.797 -4.083
O -3.008 -2.880 2.284
H 2.906 -2.709 2.561
C -0.426 -2.304 1.666
H 1.063 2.453 -5.437
H 1.707 0.148 -4.793
C 0.940 0.324 -2.798
H -0.713 -1.188 -0.818
H 1.364 -2.987 0.667
H 1.218 -0.686 -2.534
H -1.823 4.410 -2.447
H -1.027 -3.456 -0.159
H -0.081 3.908 -3.809
C 0.716 -5.517 2.493
C 0.208 2.909 -3.521
H -0.689 1.285 -0.136
H -1.131 5.064 0.461
C 0.960 -2.986 1.685
H 0.610 -6.521 2.821
C 0.315 1.138 -1.860
H -3.911 -3.199 2.329
H -0.281 5.077 -1.887
C -1.137 4.462 -1.598

Harmonic vibrations (cm^-1): 15, 24, 42, 46, 62, 64, 84, 101, 117, 121, 144, 168, 190, 192, 212, 221, 252, 257, 303, 309, 324, 340, 348, 366, 380, 392, 440, 458, 466, 489, 515, 526, 542, 550, 567, 582, 608, 652, 654, 666, 671, 692, 745, 746, 792, 815, 833, 850, 852, 862, 889, 904, 905, 916, 928, 946, 949, 969, 971, 1012, 1043, 1068, 1070, 1087, 1101, 1121, 1123, 1129, 1154, 1164, 1164, 1179, 1190, 1202, 1213, 1247, 1252, 1278, 1287, 1291, 1307, 1310, 1327, 1332, 1341, 1349, 1366, 1378, 1379, 1382, 1396, 1403, 1412, 1414, 1433, 1487, 1488, 1493, 1494, 1502, 1510, 1511, 1517, 1533, 1560, 1646, 1654, 1710, 2174, 2994, 3016, 3017, 3037, 3041, 3048, 3052, 3059, 3077, 3085, 3091, 3098, 3117, 3133, 3138, 3163, 3186, 3198, 3208, 3219, 3462, 3576, 3849
Zero-point energy: 1011.3 kJ/mol
Entropy at 298.15 K (vibrations below 60 cm^-1 counted as 60): 659.7 J/(mol K)
Rotational constants (GHz): 0.423, 0.131, 0.122